Conformers of COC(=O)[C@@H]1CO[C@H](/N=C(/C(=O)O)c2nnns2)C1, calculated (isolated molecules, atoms numbered as in the SMILES, hydrogens last, from a machine-learned potential, ±0.1 kcal/mol):

conformer	shape	relative energy (kcal/mol)
1	C1-O2-C3-O4 0°; O2-C3-C5-C6 -101°; O7-C8-N9-C10 164°; N9-C10-C11-O12 178°; C10-C11-O13-H27 0°; hydrogen bond O13-H···N9 1.98 Å	0.00
2	C1-O2-C3-O4 0°; O2-C3-C5-C6 171°; O7-C8-N9-C10 44°; N9-C10-C11-O12 170°; C10-C11-O13-H27 1°; hydrogen bond O13-H···N9 1.96 Å	3.48
3	C1-O2-C3-O4 0°; O2-C3-C5-C6 -53°; O7-C8-N9-C10 -24°; N9-C10-C11-O12 -173°; C10-C11-O13-H27 -1°; hydrogen bond O13-H···N9 1.99 Å	4.89
4	C1-O2-C3-O4 0°; O2-C3-C5-C6 178°; O7-C8-N9-C10 59°; N9-C10-C11-O12 173°; C10-C11-O13-H27 2°; hydrogen bond O13-H···N9 1.96 Å	5.86